Calculated isomers (isolated molecules, 298.15 K):

C13H11N5O4S2 (±1.4 kJ/mol)

isomer: enthalpy above the lowest of these (kJ/mol)
CS(=O)(=O)c1c(C#N)ncnc1/C=N\c1ccccc1S(N)(=O)=O: 5
CS(=O)(=O)c1c(C#N)ncnc1/C=N/c1ccccc1S(N)(=O)=O: 0

C8H8ClNO (±0.9 kJ/mol)

CO/C=C\c1cccnc1Cl: 4
CO/C=C/c1cccnc1Cl: 0

C8H15NOS (±0.9 kJ/mol)

CS[C@H]1C[C@@H](CN)CCC1=O: 8
CS[C@H]1C[C@H](CN)CCC1=O: 0

C6H8BN3O5 (±1 kJ/mol)

C[C@]1(B(O)O)c2n[nH]nc2O[C@H]1C(=O)O: 9
C[C@]1(B(O)O)c2n[nH]nc2O[C@@H]1C(=O)O: 0

C4H6N4O2 (±0.8 kJ/mol)

OCc1[nH]nnc1/C=N\O: 8
OCc1[nH]nnc1/C=N/O: 0

C8H14N2O (±0.9 kJ/mol)

C=C[C@H](CC(C)=O)N/C=C/N: 12
C=C[C@H](CC(C)=O)N/C=C\N: 0

C9H16O2 (±0.9 kJ/mol)

CC(C)(C)[C@H]1CC[C@@H](O)C1=O: 7
CC(C)(C)[C@H]1CC[C@H](O)C1=O: 0

C8H9NO3 (±2 kJ/mol)

COc1cccnc1OC(C)=O: 33
COC(=O)c1ncccc1CO: 20
COc1cc(OC(C)=O)ccn1: 9
CC(=O)Oc1ccnc(CO)c1: 0